Computed binding of pairs of molecules (isolated molecules, best geometry found, against the relaxed molecules far apart, ±0.4 kJ/mol)

pair: interaction energy (kJ/mol); closest contact
- F (hydrogen fluoride) with c1ccoc1 (furan): -26; H···O 1.78 Å